Conformers, calculated (isolated molecules, atoms numbered as in the SMILES, hydrogens last, ±0.004 eV):

CSCN(C)c1cc(/C=N\O)ccc1C(F)(F)F

conformer	shape	energy above the lowest (eV)
1	C1-S2-C3-N4 -94°; S2-C3-N4-C5 -68°; C3-N4-C6-C7 -91°; C7-C8-C9-N10 177°; C9-N10-O11-H29 -180°	0.000
2	C1-S2-C3-N4 -84°; S2-C3-N4-C5 -68°; C3-N4-C6-C7 -115°; C7-C8-C9-N10 -6°; C9-N10-O11-H29 -180°	0.011
3	C1-S2-C3-N4 63°; S2-C3-N4-C5 70°; C3-N4-C6-C7 -45°; C7-C8-C9-N10 4°; C9-N10-O11-H29 179°	0.024
4	C1-S2-C3-N4 -62°; S2-C3-N4-C5 -63°; C3-N4-C6-C7 71°; C7-C8-C9-N10 0°; C9-N10-O11-H29 -180°	0.033
5	C1-S2-C3-N4 63°; S2-C3-N4-C5 70°; C3-N4-C6-C7 -47°; C7-C8-C9-N10 -177°; C9-N10-O11-H29 179°	0.041

C#Cn1nnc(S(=O)(=O)Nc2ccccc2)n1

conformer	shape	energy above the lowest (eV)
1	N5-C6-S7-O8 66°; C6-S7-N10-C11 -59°; S7-N10-C11-C12 -66°	0.000
2	N5-C6-S7-O8 62°; C6-S7-N10-C11 -58°; S7-N10-C11-C12 -65°	0.000
3	N5-C6-S7-O8 68°; C6-S7-N10-C11 -60°; S7-N10-C11-C12 -64°	0.000
4	N5-C6-S7-O8 -106°; C6-S7-N10-C11 -60°; S7-N10-C11-C12 -61°	0.044

CCO[C@H]1CC[C@H]2CSCCC[C@H]21

conformer	shape	energy above the lowest (eV)
1	C1-C2-O3-C4 178°; C2-O3-C4-C5 79°	0.000
2	C1-C2-O3-C4 85°; C2-O3-C4-C5 88°	0.051
3	C1-C2-O3-C4 -176°; C2-O3-C4-C5 174°	0.070

CCO[C@H]1CC[C@H]2CSCCC[C@@H]21

conformer	shape	energy above the lowest (eV)
1	C1-C2-O3-C4 -180°; C2-O3-C4-C5 73°	0.000
2	C1-C2-O3-C4 -177°; C2-O3-C4-C5 174°	0.031
3	C1-C2-O3-C4 178°; C2-O3-C4-C5 80°	0.051
4	C1-C2-O3-C4 83°; C2-O3-C4-C5 77°	0.057
5	C1-C2-O3-C4 179°; C2-O3-C4-C5 74°	0.060